Conformers, computed (isolated molecules, atoms numbered as in the SMILES, hydrogens last, ±0.1 kcal/mol):

C[P@@](COCCS(N)(=O)=O)c1ccccn1

conformer: shape, energy above the lowest (kcal/mol)
1: C1-P2-C3-O4 -161°; P2-C3-O4-C5 -157°; C3-O4-C5-C6 81°; O4-C5-C6-S7 74°; C5-C6-S7-N8 -51°; hydrogen bond N8-H···N16 2.01 Å, 0.00
2: C1-P2-C3-O4 33°; P2-C3-O4-C5 165°; C3-O4-C5-C6 -82°; O4-C5-C6-S7 -78°; C5-C6-S7-N8 47°; hydrogen bond N8-H···N16 2.19 Å, 1.21
3: C1-P2-C3-O4 176°; P2-C3-O4-C5 78°; C3-O4-C5-C6 -178°; O4-C5-C6-S7 -64°; C5-C6-S7-N8 71°; hydrogen bond N8-H···O4 2.17 Å, 2.01
4: C1-P2-C3-O4 51°; P2-C3-O4-C5 111°; C3-O4-C5-C6 -137°; O4-C5-C6-S7 179°; C5-C6-S7-N8 65°, 2.75
5: C1-P2-C3-O4 35°; P2-C3-O4-C5 74°; C3-O4-C5-C6 171°; O4-C5-C6-S7 177°; C5-C6-S7-N8 -63°, 3.71

C[P@@](COCF)c1cc(Cl)cc2nc3nc([N+](=O)[O-])cnc3cc12

1: C1-P2-C3-O4 51°; P2-C3-O4-C5 178°; C3-O4-C5-F6 -69°; C1-P2-C7-C8 3°; N15-C16-N17-O18 168°, 0.00
2: C1-P2-C3-O4 -77°; P2-C3-O4-C5 -81°; C3-O4-C5-F6 -70°; C1-P2-C7-C8 3°; N15-C16-N17-O18 172°, 0.90
3: C1-P2-C3-O4 -74°; P2-C3-O4-C5 -178°; C3-O4-C5-F6 -70°; C1-P2-C7-C8 4°; N15-C16-N17-O18 -17°, 1.11
4: C1-P2-C3-O4 -75°; P2-C3-O4-C5 172°; C3-O4-C5-F6 67°; C1-P2-C7-C8 3°; N15-C16-N17-O18 -9°, 1.28
5: C1-P2-C3-O4 177°; P2-C3-O4-C5 78°; C3-O4-C5-F6 70°; C1-P2-C7-C8 -109°; N15-C16-N17-O18 176°, 1.47

C[P@@](COCN1CCC1)[C@@H]1CCC[C@@H]2CN[C@@]2(CCO)C1

1: C1-P2-C3-O4 50°; P2-C3-O4-C5 125°; C3-O4-C5-N6 67°; O4-C5-N6-C7 178°; C1-P2-C10-C11 -175°; hydrogen bond N16-H···O20 2.11 Å, 0.00
2: C1-P2-C3-O4 163°; P2-C3-O4-C5 -170°; C3-O4-C5-N6 175°; O4-C5-N6-C7 -171°; C1-P2-C10-C11 -62°, 2.16
3: C1-P2-C3-O4 56°; P2-C3-O4-C5 -163°; C3-O4-C5-N6 69°; O4-C5-N6-C7 178°; C1-P2-C10-C11 -173°, 2.64
4: C1-P2-C3-O4 -75°; P2-C3-O4-C5 -81°; C3-O4-C5-N6 174°; O4-C5-N6-C7 -56°; C1-P2-C10-C11 -177°; hydrogen bond N16-H···O20 2.28 Å, 2.77
5: C1-P2-C3-O4 55°; P2-C3-O4-C5 -119°; C3-O4-C5-N6 175°; O4-C5-N6-C7 56°; C1-P2-C10-C11 -175°, 3.58

C[P@@](COCN1CCC1)[C@@H]1CCC[C@@H]2CN[C@]2(CCO)C1

1: C1-P2-C3-O4 55°; P2-C3-O4-C5 -178°; C3-O4-C5-N6 179°; O4-C5-N6-C7 -73°; C1-P2-C10-C11 -31°; hydrogen bond O20-H···N16 1.92 Å, 0.00
2: C1-P2-C3-O4 -180°; P2-C3-O4-C5 79°; C3-O4-C5-N6 69°; O4-C5-N6-C7 74°; C1-P2-C10-C11 -41°; hydrogen bond O20-H···N16 1.93 Å, 0.46
3: C1-P2-C3-O4 -167°; P2-C3-O4-C5 -174°; C3-O4-C5-N6 179°; O4-C5-N6-C7 54°; C1-P2-C10-C11 -158°, 0.72
4: C1-P2-C3-O4 51°; P2-C3-O4-C5 -143°; C3-O4-C5-N6 -174°; O4-C5-N6-C7 63°; C1-P2-C10-C11 92°, 1.00
5: C1-P2-C3-O4 58°; P2-C3-O4-C5 -173°; C3-O4-C5-N6 68°; O4-C5-N6-C7 179°; C1-P2-C10-C11 -162°, 2.62

C[P@@](COCN1CCC1)[C@H]1CCC[C@@H]2CN[C@@]2(CCO)C1

1: C1-P2-C3-O4 56°; P2-C3-O4-C5 178°; C3-O4-C5-N6 175°; O4-C5-N6-C7 53°; C1-P2-C10-C11 73°; hydrogen bond O20-H···N16 1.91 Å, 0.00
2: C1-P2-C3-O4 -164°; P2-C3-O4-C5 -162°; C3-O4-C5-N6 91°; O4-C5-N6-C7 173°; C1-P2-C10-C11 82°; hydrogen bond O20-H···N6 1.94 Å, 0.00
3: C1-P2-C3-O4 56°; P2-C3-O4-C5 -178°; C3-O4-C5-N6 -180°; O4-C5-N6-C7 -54°; C1-P2-C10-C11 -159°; hydrogen bond O20-H···N16 1.90 Å, 3.13
4: C1-P2-C3-O4 175°; P2-C3-O4-C5 165°; C3-O4-C5-N6 -178°; O4-C5-N6-C7 -78°; C1-P2-C10-C11 60°; hydrogen bond O20-H···O4 2.02 Å, 6.62
5: C1-P2-C3-O4 -74°; P2-C3-O4-C5 -80°; C3-O4-C5-N6 -67°; O4-C5-N6-C7 177°; C1-P2-C10-C11 66°; hydrogen bond N16-H···O20 2.23 Å, 6.78

C[P@@](COc1ccc2nscc2c1)c1cccnn1

1: C1-P2-C3-O4 38°; P2-C3-O4-C5 88°; C3-O4-C5-C6 -167°; C1-P2-C14-C15 6°, 0.00
2: C1-P2-C3-O4 46°; P2-C3-O4-C5 174°; C3-O4-C5-C6 -179°; C1-P2-C14-C15 22°, 0.98
3: C1-P2-C3-O4 47°; P2-C3-O4-C5 88°; C3-O4-C5-C6 58°; C1-P2-C14-C15 -169°, 1.08
4: C1-P2-C3-O4 54°; P2-C3-O4-C5 180°; C3-O4-C5-C6 -177°; C1-P2-C14-C15 -159°, 1.25
5: C1-P2-C3-O4 169°; P2-C3-O4-C5 78°; C3-O4-C5-C6 177°; C1-P2-C14-C15 177°, 2.08